**Calculated acidities (isolated molecules, 298.15 K, ±2 kJ/mol)**

**C#CCN(C)C=Cc1ccc(F)cc1**

{"ion_formed": "[C-]#CCN(C)C=Cc1ccc(F)cc1", "atom": "C", "deprotonation_enthalpy_kj_per_mol": 1548}

**C#CCN(C)C=Cc1ccc(OC)cc1**

{"ion_formed": "[C-]#CCN(C)C=Cc1ccc(OC)cc1", "atom": "C", "deprotonation_enthalpy_kj_per_mol": 1557}